Computed conformers (gas phase, atoms numbered as in the SMILES, hydrogens last, machine-learned potential, ±0.4 kJ/mol):

O=C(O)c1cccc(Br)n1:

conformer,shape,energy above the lowest (kJ/mol)
1,O1-C2-O3-H11 180°; O1-C2-C4-C5 0°; hydrogen bond O3-H···N10 2.00 Å,0.0
2,O1-C2-O3-H11 0°; O1-C2-C4-C5 0°,13.1
3,O1-C2-O3-H11 0°; O1-C2-C4-C5 -179°,18.7

N#C[C@H]1NC[C@H](C(=O)Nc2nccc3c2CC3)CS1:

conformer,shape,energy above the lowest (kJ/mol)
1,C5-C6-C7-O8 -64°; C6-C7-N9-C10 -179°; C7-N9-C10-N11 179°; C2 on C3 equatorial; C7 on C6 equatorial,0.0
2,C5-C6-C7-O8 109°; C6-C7-N9-C10 178°; C7-N9-C10-N11 -175°; C2 on C3 equatorial; C7 on C6 equatorial,9.5
3,C5-C6-C7-O8 -102°; C6-C7-N9-C10 8°; C7-N9-C10-N11 -4°; C2 on C3 equatorial; C7 on C6 equatorial,10.1

CCO[C@H]1N[C@@](F)(S(C)(=O)=O)CCCO1:

conformer,shape,energy above the lowest (kJ/mol)
1,C1-C2-O3-C4 -180°; C2-O3-C4-N5 171°; N5-C6-S8-C9 -76°; hydrogen bond N5-H···O11 2.20 Å,0.0
2,C1-C2-O3-C4 -177°; C2-O3-C4-N5 173°; N5-C6-S8-C9 -155°,1.7
3,C1-C2-O3-C4 -177°; C2-O3-C4-N5 176°; N5-C6-S8-C9 -53°,4.7
4,C1-C2-O3-C4 -176°; C2-O3-C4-N5 168°; N5-C6-S8-C9 68°; hydrogen bond N5-H···O10 2.30 Å,5.4
5,C1-C2-O3-C4 -85°; C2-O3-C4-N5 168°; N5-C6-S8-C9 -60°,7.3

NCC([SiH3])=S:

conformer,shape,energy above the lowest (kJ/mol)
1,H6-N1-C2-C3 57°; N1-C2-C3-Si4 -179°,0.0
2,H6-N1-C2-C3 162°; N1-C2-C3-Si4 -36°,1.7